# Calculated bond strengths (isolated molecules, 298.15 K, from a machine-learned potential, ±0.5 kcal/mol)

## CCC1CCC(=O)C(N)C1

bond,radicals formed,bond dissociation enthalpy (kcal/mol)
C-H,CCC1CCC(=O)[C](N)C1 + [H],74.5
C-N,CCC1C[CH]C(=O)CC1 + [NH2],79.0
C-C,[CH2]C + NC1C[CH]CCC1=O,87.9
C-C,[CH3] + [CH2]C1CCC(=O)C(N)C1,89.7
C-H,CCC1C[CH]C(=O)C(N)C1 + [H],91.9
C-H,CC[C]1CCC(=O)C(N)C1 + [H],97.8
C-H,C[CH]C1CCC(=O)C(N)C1 + [H],98.8
C-H,CCC1[CH]CC(=O)C(N)C1 + [H],98.8
C-H,CCC1[CH]C(N)C(=O)CC1 + [H],99.0
N-H,CCC1CCC(=O)C([NH])C1 + [H],100.7
C-H,[CH2]CC1CCC(=O)C(N)C1 + [H],101.0

## O=CC=CC(O)CCl

bond,radicals formed,bond dissociation enthalpy (kcal/mol)
C-C,O=CC=C[CH]O + [CH2]Cl,58.4
C-H,O=CC=C[C](O)CCl + [H],69.3
C-O,O=CC=C[CH]CCl + [OH],80.2
C-Cl,[CH2]C(O)C=CC=O + [Cl],85.9
C-H,O=[C]C=CC(O)CCl + [H],90.4
C-C,[CH]=CC=O + O[CH]CCl,97.3
C-C,[CH]=O + [CH]=CC(O)CCl,97.5
C-H,O=CC=CC(O)[CH]Cl + [H],99.5
O-H,[O]C(C=CC=O)CCl + [H],109.2
C-H,O=CC=[C]C(O)CCl + [H],109.8
C-H,O=C[C]=CC(O)CCl + [H],110.4

## Fc1nc(Br)cs1

bond,radicals formed,bond dissociation enthalpy (kcal/mol)
C-Br,Fc1n[c]cs1 + [Br],81.7
C-H,Fc1nc(Br)[c]s1 + [H],120.2
C-F,[F] + Brc1cs[c]n1,123.1